# Conformers (calculated, gas phase, atoms numbered as in the SMILES, hydrogens last, machine-learned potential, ±0.4 kJ/mol)

## CC(=O)N[C@H]1CC[C@H](S(C)(=O)=O)[C@H](C(C)=O)C1

| conformer | shape | relative energy (kJ/mol) |
| --- | --- | --- |
| 1 | C1-C2-N4-C5 -173°; C2-N4-C5-C6 165°; C7-C8-S9-C10 124°; C8-C13-C14-C15 -150°; N4 on C5 axial; S9 on C8 axial; C14 on C13 equatorial | 0.00 |
| 2 | C1-C2-N4-C5 179°; C2-N4-C5-C6 -62°; C7-C8-S9-C10 65°; C8-C13-C14-C15 110°; N4 on C5 equatorial; S9 on C8 equatorial; C14 on C13 axial | 4.52 |
| 3 | C1-C2-N4-C5 176°; C2-N4-C5-C6 78°; C7-C8-S9-C10 125°; C8-C13-C14-C15 -144°; N4 on C5 axial; S9 on C8 axial; C14 on C13 equatorial | 5.69 |
| 4 | C1-C2-N4-C5 178°; C2-N4-C5-C6 164°; C7-C8-S9-C10 64°; C8-C13-C14-C15 117°; N4 on C5 equatorial; S9 on C8 equatorial; C14 on C13 axial | 8.20 |

## CC(=O)N[C@H]1CC[C@H](S(C)(=O)=O)[C@@H](C(C)=O)C1

| conformer | shape | relative energy (kJ/mol) |
| --- | --- | --- |
| 1 | C1-C2-N4-C5 -177°; C2-N4-C5-C6 163°; C7-C8-S9-C10 73°; C8-C13-C14-C15 -175°; N4 on C5 axial; S9 on C8 axial; C14 on C13 axial | 0.00 |
| 2 | C1-C2-N4-C5 178°; C2-N4-C5-C6 161°; C7-C8-S9-C10 81°; C8-C13-C14-C15 -139°; N4 on C5 equatorial; S9 on C8 equatorial; C14 on C13 equatorial | 1.26 |
| 3 | C1-C2-N4-C5 -179°; C2-N4-C5-C6 -63°; C7-C8-S9-C10 131°; C8-C13-C14-C15 -146°; N4 on C5 equatorial; S9 on C8 equatorial; C14 on C13 equatorial | 4.26 |
| 4 | C1-C2-N4-C5 178°; C2-N4-C5-C6 157°; C7-C8-S9-C10 -55°; C8-C13-C14-C15 -133°; N4 on C5 equatorial; S9 on C8 equatorial; C14 on C13 equatorial | 7.53 |
| 5 | C1-C2-N4-C5 179°; C2-N4-C5-C6 -60°; C7-C8-S9-C10 83°; C8-C13-C14-C15 -140°; N4 on C5 equatorial; S9 on C8 equatorial; C14 on C13 equatorial | 9.27 |

## CC(=O)N[C@H]1CC[C@@H](S(C)(=O)=O)[C@H](C(C)=O)C1

| conformer | shape | relative energy (kJ/mol) |
| --- | --- | --- |
| 1 | C1-C2-N4-C5 -180°; C2-N4-C5-C6 166°; C7-C8-S9-C10 -131°; C8-C13-C14-C15 148°; N4 on C5 axial; S9 on C8 equatorial; C14 on C13 equatorial | 0.00 |
| 2 | C1-C2-N4-C5 179°; C2-N4-C5-C6 161°; C7-C8-S9-C10 -166°; C8-C13-C14-C15 -173°; hydrogen bond N4-H···O12 2.07 Å | 6.51 |
| 3 | C1-C2-N4-C5 -179°; C2-N4-C5-C6 163°; C7-C8-S9-C10 -172°; C8-C13-C14-C15 -173° | 15.13 |
| 4 | C1-C2-N4-C5 -175°; C2-N4-C5-C6 166°; C7-C8-S9-C10 54°; C8-C13-C14-C15 135°; N4 on C5 axial; S9 on C8 equatorial; C14 on C13 equatorial | 15.51 |
| 5 | C1-C2-N4-C5 177°; C2-N4-C5-C6 76°; C7-C8-S9-C10 -62°; C8-C13-C14-C15 -41°; N4 on C5 axial; S9 on C8 equatorial; C14 on C13 equatorial | 17.10 |